Tautomeric equilibria (calculated, gas phase, 298.15 K, from a machine-learned potential, ±2 kJ/mol)

{"tautomer_a": "CC(=O)Oc1cccc(C(O)=CBr)c1", "tautomer_b": "CC(=O)Oc1cccc(C(=O)CBr)c1", "delta_h_a_to_b_kj_per_mol": -31, "delta_g_a_to_b_kj_per_mol": -31}
{"tautomer_a": "C=C(O)Oc1cccc(C(=O)CBr)c1", "tautomer_b": "CC(=O)Oc1cccc(C(=O)CBr)c1", "delta_h_a_to_b_kj_per_mol": -104, "delta_g_a_to_b_kj_per_mol": -106}
{"tautomer_a": "C=C(O)Oc1cccc(C(O)=CBr)c1", "tautomer_b": "CC(=O)Oc1cccc(C(=O)CBr)c1", "delta_h_a_to_b_kj_per_mol": -134, "delta_g_a_to_b_kj_per_mol": -136}
{"tautomer_a": "CSC1CC(=C(N)O)CC=C1O", "tautomer_b": "CSC1CC(C(N)=O)CCC1=O", "delta_h_a_to_b_kj_per_mol": -135, "delta_g_a_to_b_kj_per_mol": -138}
{"tautomer_a": "CSC1CC(C(=N)O)CC=C1O", "tautomer_b": "CSC1CC(C(N)=O)CCC1=O", "delta_h_a_to_b_kj_per_mol": -83, "delta_g_a_to_b_kj_per_mol": -88}
{"tautomer_a": "CSC1=C(O)CCC(=C(N)O)C1", "tautomer_b": "CSC1CC(C(N)=O)CCC1=O", "delta_h_a_to_b_kj_per_mol": -120, "delta_g_a_to_b_kj_per_mol": -121}
{"tautomer_a": "CSC1CC(C(=N)O)CCC1=O", "tautomer_b": "CSC1CC(C(N)=O)CCC1=O", "delta_h_a_to_b_kj_per_mol": -60, "delta_g_a_to_b_kj_per_mol": -64}
{"tautomer_a": "CN(C)COC(O)C(=N)C(=O)O", "tautomer_b": "CN(C)COC(=O)C(N)C(=O)O", "delta_h_a_to_b_kj_per_mol": -85, "delta_g_a_to_b_kj_per_mol": -86}
{"tautomer_a": "CN(C)COC(=O)C(N)=C(O)O", "tautomer_b": "CN(C)COC(=O)C(N)C(=O)O", "delta_h_a_to_b_kj_per_mol": -43, "delta_g_a_to_b_kj_per_mol": -44}
{"tautomer_a": "CN(C)COC(=O)C(=N)C(O)O", "tautomer_b": "CN(C)COC(=O)C(N)C(=O)O", "delta_h_a_to_b_kj_per_mol": -91, "delta_g_a_to_b_kj_per_mol": -89}
{"tautomer_a": "CN(C)COC(O)=C(N)C(=O)O", "tautomer_b": "CN(C)COC(=O)C(N)C(=O)O", "delta_h_a_to_b_kj_per_mol": -55, "delta_g_a_to_b_kj_per_mol": -53}
{"tautomer_a": "C#CCOCN=C(C)O", "tautomer_b": "C#CCOCNC(C)=O", "delta_h_a_to_b_kj_per_mol": -48, "delta_g_a_to_b_kj_per_mol": -53}
{"tautomer_a": "C#CCOCNC(=C)O", "tautomer_b": "C#CCOCNC(C)=O", "delta_h_a_to_b_kj_per_mol": -96, "delta_g_a_to_b_kj_per_mol": -99}